Computed proton affinities of COc1cc2ccc(NC(C)=O)cc2o1 (gas phase, 298.15 K, ±0.03 eV):

ion formed,atom,proton affinity (eV)
COc1cc2ccc(NC(C)=[OH+])cc2o1,O,9.533
C[OH+]c1cc2ccc(NC(C)=O)cc2o1,O,7.861